Conformers (computed, gas phase, atoms numbered as in the SMILES, hydrogens last, machine-learned potential, ±0.4 kJ/mol)

COc1ccc([C@@H](O)[C@@H](C)O)cc1

{"conformer": "1", "shape": "C1-O2-C3-C4 0°; C5-C6-C7-O8 134°; C6-C7-O8-H20 -57°; C6-C7-C9-C10 64°; C7-C9-O11-H25 47°; hydrogen bond O11-H···O8 2.16 Å", "relative_energy_kj_per_mol": 0.0}
{"conformer": "2", "shape": "C1-O2-C3-C4 -180°; C5-C6-C7-O8 166°; C6-C7-O8-H20 87°; C6-C7-C9-C10 173°; C7-C9-O11-H25 63°; hydrogen bond O8-H···O11 2.21 Å", "relative_energy_kj_per_mol": 4.2}
{"conformer": "3", "shape": "C1-O2-C3-C4 178°; C5-C6-C7-O8 -46°; C6-C7-O8-H20 166°; C6-C7-C9-C10 63°; C7-C9-O11-H25 172°; hydrogen bond O8-H···O11 2.13 Å", "relative_energy_kj_per_mol": 4.8}
{"conformer": "4", "shape": "C1-O2-C3-C4 0°; C5-C6-C7-O8 163°; C6-C7-O8-H20 87°; C6-C7-C9-C10 173°; C7-C9-O11-H25 64°; hydrogen bond O8-H···O11 2.21 Å", "relative_energy_kj_per_mol": 5.3}

COc1ccc([C@@H](O)[C@H](C)O)cc1

{"conformer": "1", "shape": "C1-O2-C3-C4 178°; C5-C6-C7-O8 135°; C6-C7-O8-H20 -42°; C6-C7-C9-C10 52°; C7-C9-O11-H25 -52°", "relative_energy_kj_per_mol": 0.0}
{"conformer": "2", "shape": "C1-O2-C3-C4 0°; C5-C6-C7-O8 133°; C6-C7-O8-H20 -42°; C6-C7-C9-C10 52°; C7-C9-O11-H25 -52°", "relative_energy_kj_per_mol": 0.0}
{"conformer": "3", "shape": "C1-O2-C3-C4 -179°; C5-C6-C7-O8 164°; C6-C7-O8-H20 172°; C6-C7-C9-C10 -60°; C7-C9-O11-H25 165°; hydrogen bond O8-H···O11 2.22 Å", "relative_energy_kj_per_mol": 0.9}
{"conformer": "4", "shape": "C1-O2-C3-C4 180°; C5-C6-C7-O8 157°; C6-C7-O8-H20 -66°; C6-C7-C9-C10 -61°; C7-C9-O11-H25 52°", "relative_energy_kj_per_mol": 1.6}
{"conformer": "5", "shape": "C1-O2-C3-C4 -180°; C5-C6-C7-O8 139°; C6-C7-O8-H20 -52°; C6-C7-C9-C10 176°; C7-C9-O11-H25 -59°", "relative_energy_kj_per_mol": 1.8}

COc1ccc([C@@H](O)[C@@H](O)CC(=O)O)cc1

{"conformer": "1", "shape": "C1-O2-C3-C4 -179°; C5-C6-C7-O8 168°; C6-C7-O8-H23 172°; C6-C7-C9-O10 -179°; C7-C9-O10-H25 179°; hydrogen bond O8-H···O10 2.19 Å; hydrogen bond O10-H···O13 2.01 Å", "relative_energy_kj_per_mol": 0.0}
{"conformer": "2", "shape": "C1-O2-C3-C4 0°; C5-C6-C7-O8 128°; C6-C7-O8-H23 87°; C6-C7-C9-O10 -73°; C7-C9-O10-H25 -173°; hydrogen bond O8-H···O10 2.12 Å; hydrogen bond O10-H···O13 2.08 Å", "relative_energy_kj_per_mol": 9.6}
{"conformer": "3", "shape": "C1-O2-C3-C4 0°; C5-C6-C7-O8 -52°; C6-C7-O8-H23 86°; C6-C7-C9-O10 -72°; C7-C9-O10-H25 -174°; hydrogen bond O8-H···O10 2.14 Å; hydrogen bond O10-H···O13 2.08 Å", "relative_energy_kj_per_mol": 9.8}
{"conformer": "4", "shape": "C1-O2-C3-C4 1°; C5-C6-C7-O8 139°; C6-C7-O8-H23 -46°; C6-C7-C9-O10 63°; C7-C9-O10-H25 -177°; hydrogen bond O10-H···O13 2.09 Å", "relative_energy_kj_per_mol": 9.9}
{"conformer": "5", "shape": "C1-O2-C3-C4 178°; C5-C6-C7-O8 139°; C6-C7-O8-H23 -46°; C6-C7-C9-O10 62°; C7-C9-O10-H25 -176°; hydrogen bond O10-H···O13 2.09 Å", "relative_energy_kj_per_mol": 10.4}